# Bond dissociation enthalpies, computed (isolated molecules, 298.15 K, from a machine-learned potential, ±0.5 kcal/mol)

## OCc1cocc1C(F)(F)F

| bond | radicals formed | bond dissociation enthalpy (kcal/mol) |
| --- | --- | --- |
| C-O | [OH] + [CH2]c1cocc1C(F)(F)F | 82.5 |
| C-C | [CH2]O + FC(F)(F)c1[c]coc1 | 107.8 |
| C-C | OCc1[c]coc1 + F[C](F)F | 117.7 |
| C-F | OCc1cocc1[C](F)F + [F] | 121.1 |
| O-H | [O]Cc1cocc1C(F)(F)F + [H] | 105.6 |
| C-H | O[CH]c1cocc1C(F)(F)F + [H] | 85.1 |
| C-H | OCc1[c]occ1C(F)(F)F + [H] | 121.0 |
| C-H | OCc1co[c]c1C(F)(F)F + [H] | 121.2 |

## COCOC(=O)NCBr

| bond | radicals formed | bond dissociation enthalpy (kcal/mol) |
| --- | --- | --- |
| C-O | [CH3] + [O]COC(=O)NCBr | 82.2 |
| C-O | C[O] + [CH2]OC(=O)NCBr | 88.9 |
| C-O | [CH2]OC + [O]C(=O)NCBr | 91.2 |
| C-O | COC[O] + O=[C]NCBr | 97.7 |
| C-N | COCO[C]=O + [NH]CBr | 100.4 |
| C-N | COCOC([NH])=O + [CH2]Br | 96.4 |
| C-Br | [CH2]NC(=O)OCOC + [Br] | 64.2 |
| C-H | [CH2]OCOC(=O)NCBr + [H] | 98.2 |
| C-H | CO[CH]OC(=O)NCBr + [H] | 98.3 |
| N-H | COCOC(=O)[N]CBr + [H] | 109.4 |
| C-H | COCOC(=O)N[CH]Br + [H] | 96.8 |

## CC(C)CC=CC(=O)CBr

| bond | radicals formed | bond dissociation enthalpy (kcal/mol) |
| --- | --- | --- |
| C-C | [CH3] + C[CH]CC=CC(=O)CBr | 89.0 |
| C-C | C[CH]C + [CH2]C=CC(=O)CBr | 70.9 |
| C-C | [CH2]C(C)C + [CH]=CC(=O)CBr | 102.8 |
| C-C | [CH]=CCC(C)C + O=[C]CBr | 96.8 |
| C-C | CC(C)CC=C[C]=O + [CH2]Br | 80.8 |
| C-Br | [CH2]C(=O)C=CCC(C)C + [Br] | 63.1 |
| C-H | [CH2]C(C)CC=CC(=O)CBr + [H] | 101.9 |
| C-H | C[C](C)CC=CC(=O)CBr + [H] | 97.4 |
| C-H | CC(C)[CH]C=CC(=O)CBr + [H] | 82.4 |
| C-H | CC(C)C[C]=CC(=O)CBr + [H] | 108.0 |
| C-H | CC(C)CC=[C]C(=O)CBr + [H] | 108.9 |
| C-H | CC(C)CC=CC(=O)[CH]Br + [H] | 92.7 |

## C=CC1(S)CC1

| bond | radicals formed | bond dissociation enthalpy (kcal/mol) |
| --- | --- | --- |
| C-C | [CH]=C + S[C]1CC1 | 102.9 |
| C-S | C=C[C]1CC1 + [SH] | 70.7 |
| C-H | [CH]=CC1(S)CC1 + [H] | 111.3 |
| C-H | C=[C]C1(S)CC1 + [H] | 108.0 |
| S-H | C=CC1([S])CC1 + [H] | 84.2 |
| C-H | C=CC1(S)[CH]C1 + [H] | 108.9 |